Enthalpies of isomers (calculated, isolated molecules, 298.15 K)

**C13H16O (±1 kJ/mol)**

{"isomer": "C=CCOC/C=C/Cc1ccccc1", "relative_enthalpy_kj_per_mol": 0.0}
{"isomer": "C=CCOC/C=C\\Cc1ccccc1", "relative_enthalpy_kj_per_mol": 2.1}

**C5H12N2O (±0.8 kJ/mol)**

{"isomer": "CO[C@@H]1C[N@@]1N(C)C", "relative_enthalpy_kj_per_mol": 0.0}
{"isomer": "CO[C@@H]1C[N@]1N(C)C", "relative_enthalpy_kj_per_mol": 25.0}

**C6H8O3S (±0.8 kJ/mol)**

{"isomer": "C[S@@](=O)[C@H]1C=C1CC(=O)O", "relative_enthalpy_kj_per_mol": 0.0}
{"isomer": "C[S@@](=O)[C@@H]1C=C1CC(=O)O", "relative_enthalpy_kj_per_mol": 2.7}

**C9H12O3S (±1 kJ/mol)**

{"isomer": "C#C/C=C\\CO[C@@H](C=C)S(C)(=O)=O", "relative_enthalpy_kj_per_mol": 0.0}
{"isomer": "C#C/C=C/CO[C@@H](C=C)S(C)(=O)=O", "relative_enthalpy_kj_per_mol": 1.0}

**C8H15NS (±1.9 kJ/mol)**

{"isomer": "CC[C@@H](CCC#N)CSC", "relative_enthalpy_kj_per_mol": 0.0}
{"isomer": "C=CCCN(C)/C=C/SC", "relative_enthalpy_kj_per_mol": 140.2}
{"isomer": "CN(/C=C/S)CC1CCC1", "relative_enthalpy_kj_per_mol": 149.8}
{"isomer": "CSCN(C)/C=C/C1CC1", "relative_enthalpy_kj_per_mol": 163.2}

**C7H8FNO (±1.9 kJ/mol)**

{"isomer": "NC(=O)[C@H]1C=C[C@@H](F)C=C1", "relative_enthalpy_kj_per_mol": 0.0}
{"isomer": "FC[C@@H]1N[C@H]1c1ccco1", "relative_enthalpy_kj_per_mol": 145.0}
{"isomer": "C=C(C#N)CO/C=C/CF", "relative_enthalpy_kj_per_mol": 163.2}
{"isomer": "C=C[C@@H](C#N)OC/C=C/F", "relative_enthalpy_kj_per_mol": 188.5}

**C5H7NS (±0.7 kJ/mol)**

{"isomer": "CC#C[C@@H]1N[C@@H]1S", "relative_enthalpy_kj_per_mol": 0.0}
{"isomer": "CC#C[C@@H]1N[C@H]1S", "relative_enthalpy_kj_per_mol": 1.3}

**C8H17NO2 (±2 kJ/mol)**

{"isomer": "CC(C)(C)CC(=O)[C@@H](O)CN", "relative_enthalpy_kj_per_mol": 0.0}
{"isomer": "CC(C)[C@@H](O)C(=O)CN(C)C", "relative_enthalpy_kj_per_mol": 59.3}
{"isomer": "NC[C@@H](O)[C@H](O)CC1CCC1", "relative_enthalpy_kj_per_mol": 93.7}
{"isomer": "C=C(C)C[C@@](O)(OC)N(C)C", "relative_enthalpy_kj_per_mol": 111.6}
{"isomer": "C=CCC[C@@](O)(OC)N(C)C", "relative_enthalpy_kj_per_mol": 133.2}